Electron affinities of radicals, calculated (gas phase, 298.15 K, ±1.9 kJ/mol)

{"radical": "C=CCOC=C[CH]C#N", "anion": "C=CCOC=C[CH-]C#N", "electron_affinity_kj_per_mol": 155}
{"radical": "[NH]c1cccnc1CN", "anion": "[NH-]c1cccnc1CN", "electron_affinity_kj_per_mol": 201}
{"radical": "[O]c1ncn[nH]1", "anion": "[O-]c1ncn[nH]1", "electron_affinity_kj_per_mol": 270}
{"radical": "OC1=NC=N[N]1", "anion": "Oc1ncn[n-]1", "electron_affinity_kj_per_mol": 297}